Proton affinities, calculated (isolated molecules, 298.15 K, ±0.02 eV):

**C1OCC(C2CO2)O1**

| ion formed | atom | proton affinity (eV) |
| --- | --- | --- |
| C1OCC(C2C[OH+]2)O1 | O | 8.572 |
| C1OC(C2CO2)C[OH+]1 | O | 8.520 |
| C1OCC(C2CO2)[OH+]1 | O | 8.517 |

**C=C(C)C1COCO1**

| ion formed | atom | proton affinity (eV) |
| --- | --- | --- |
| C=C(C)C1COC[OH+]1 | O | 8.395 |
| C=C(C)C1C[OH+]CO1 | O | 8.286 |

**C=CC1COCO1**

| ion formed | atom | proton affinity (eV) |
| --- | --- | --- |
| C=CC1COC[OH+]1 | O | 8.386 |
| C=CC1C[OH+]CO1 | O | 8.276 |

**C=CCC1COCO1**

| ion formed | atom | proton affinity (eV) |
| --- | --- | --- |
| C=CCC1COC[OH+]1 | O | 8.583 |
| C=CCC1C[OH+]CO1 | O | 8.393 |

**CC#CC1COCO1**

| ion formed | atom | proton affinity (eV) |
| --- | --- | --- |
| CC#CC1COC[OH+]1 | O | 8.411 |
| CC#CC1C[OH+]CO1 | O | 8.323 |

**CC(=O)CC1COCO1**

| ion formed | atom | proton affinity (eV) |
| --- | --- | --- |
| CC(=[OH+])CC1COCO1 | O | 9.067 |

**CC(=O)OC1COCO1**

| ion formed | atom | proton affinity (eV) |
| --- | --- | --- |
| CC(=[OH+])OC1COCO1 | O | 8.633 |
| CC(=O)[OH+]C1COCO1 | O | 7.918 |

**CC1COCO1**

| ion formed | atom | proton affinity (eV) |
| --- | --- | --- |
| CC1COC[OH+]1 | O | 8.316 |
| CC1C[OH+]CO1 | O | 8.294 |

**COC(=O)C1COCO1**

| ion formed | atom | proton affinity (eV) |
| --- | --- | --- |
| COC(=[OH+])C1COCO1 | O | 8.807 |
| COC(=O)C1COC[OH+]1 | O | 8.602 |
| COC(=O)C1C[OH+]CO1 | O | 8.126 |
| C[OH+]C(=O)C1COCO1 | O | 8.001 |

**CP(C)C1COCO1**

| ion formed | atom | proton affinity (eV) |
| --- | --- | --- |
| C[PH+](C)C1COCO1 | P | 9.806 |
| CP(C)C1COC[OH+]1 | O | 8.436 |
| CP(C)C1C[OH+]CO1 | O | 8.318 |

**CS(=O)(=O)C1COCO1**

| ion formed | atom | proton affinity (eV) |
| --- | --- | --- |
| CS(=O)(=[OH+])C1COCO1 | O | 8.474 |
| CS(=O)(=O)C1C[OH+]CO1 | O | 8.284 |
| CS(=O)(=O)C1COC[OH+]1 | O | 8.004 |